Computed reaction energies (gas phase, 298.15 K, ±0.7 kcal/mol)

reaction	heat of reaction (kcal/mol)	Gibbs energy of reaction (kcal/mol)
CCC1CCN(SC)C1 + ClCl (chlorine) = CCC1CCN(SCCl)C1 + Cl (hydrogen chloride)	-27.2	-26.5
CCC1CCN(c2ccccc2)C1 + C (methane) = CC (ethane) + CC1CCN(c2ccccc2)C1	2.6	1.9
CCN1CCC(Br)C1 = CCN1C=CCC1 + Br (hydrogen bromide)	12.7	2.1
CCN1CCC(C#N)C1 + ClCl (chlorine) = N#CC1CCN(CCCl)C1 + Cl (hydrogen chloride)	-27.4	-27.2
CCN1CCC(C(=O)O)C1 + ClCl (chlorine) = CCN1CCC(Cl)(C(=O)O)C1 + Cl (hydrogen chloride)	-26.9	-26.1
CCN1CCC(C(=O)OC)C1 + O (water) = CCN1CCC(C(=O)O)C1 + CO (methanol)	4.0	3.5
CCN1CCC(C(C)=O)C1 + NO (hydroxylamine) = CCN1CCC(C(C)=NO)C1 + O (water)	-10.7	-8.7
CCN1CCC(C)C1 + ClCl (chlorine) = CC1CCN(C(C)Cl)C1 + Cl (hydrogen chloride)	-37.3	-36.6